Enthalpies of homolysis (computed, isolated molecules, 298.15 K, some bonds left out, ±0.02 eV)

Nc1ccc(CO)nc1

{"bond": "C-H", "radicals_formed": "Nc1ccc([CH]O)nc1 + [H] (hydrogen atom)", "enthalpy_of_homolysis_ev": 3.463}
{"bond": "C-O", "radicals_formed": "[CH2]c1ccc(N)cn1 + [OH] (hydroxyl radical)", "enthalpy_of_homolysis_ev": 3.620}
{"bond": "N-H", "radicals_formed": "[NH]c1ccc(CO)nc1 + [H] (hydrogen atom)", "enthalpy_of_homolysis_ev": 3.942}
{"bond": "C-C", "radicals_formed": "Nc1cc[c]nc1 + [CH2]O", "enthalpy_of_homolysis_ev": 4.268}
{"bond": "C-N", "radicals_formed": "[NH2] (amino radical) + OCc1cc[c]cn1", "enthalpy_of_homolysis_ev": 4.537}
{"bond": "O-H", "radicals_formed": "Nc1ccc(C[O])nc1 + [H] (hydrogen atom)", "enthalpy_of_homolysis_ev": 4.602}
{"bond": "C-H", "radicals_formed": "Nc1[c]nc(CO)cc1 + [H] (hydrogen atom)", "enthalpy_of_homolysis_ev": 4.674}
{"bond": "C-H", "radicals_formed": "Nc1[c]cc(CO)nc1 + [H] (hydrogen atom)", "enthalpy_of_homolysis_ev": 4.889}
{"bond": "C-H", "radicals_formed": "Nc1c[c]c(CO)nc1 + [H] (hydrogen atom)", "enthalpy_of_homolysis_ev": 4.896}

Clc1ccc2c(-c3ccccc3)c[nH]c2c1

{"bond": "N-H", "radicals_formed": "Clc1ccc2c(c1)[N]C=C2c1ccccc1 + [H] (hydrogen atom)", "enthalpy_of_homolysis_ev": 3.802}
{"bond": "C-Cl", "radicals_formed": "[Cl] (chlorine atom) + [c]1ccc2c(-c3ccccc3)c[nH]c2c1", "enthalpy_of_homolysis_ev": 4.217}
{"bond": "C-H", "radicals_formed": "Clc1ccc2c(-c3c[c]ccc3)c[nH]c2c1 + [H] (hydrogen atom)", "enthalpy_of_homolysis_ev": 4.878}
{"bond": "C-H", "radicals_formed": "Clc1ccc2c(-c3[c]cccc3)c[nH]c2c1 + [H] (hydrogen atom)", "enthalpy_of_homolysis_ev": 4.886}
{"bond": "C-H", "radicals_formed": "Clc1c[c]c2c(-c3ccccc3)c[nH]c2c1 + [H] (hydrogen atom)", "enthalpy_of_homolysis_ev": 4.892}
{"bond": "C-H", "radicals_formed": "Clc1ccc2c(-c3cc[c]cc3)c[nH]c2c1 + [H] (hydrogen atom)", "enthalpy_of_homolysis_ev": 4.898}
{"bond": "C-H", "radicals_formed": "Clc1[c]cc2c(-c3ccccc3)c[nH]c2c1 + [H] (hydrogen atom)", "enthalpy_of_homolysis_ev": 4.973}
{"bond": "C-H", "radicals_formed": "Clc1[c]c2[nH]cc(-c3ccccc3)c2cc1 + [H] (hydrogen atom)", "enthalpy_of_homolysis_ev": 4.997}
{"bond": "C-H", "radicals_formed": "Clc1ccc2c(-c3ccccc3)[c][nH]c2c1 + [H] (hydrogen atom)", "enthalpy_of_homolysis_ev": 5.179}
{"bond": "C-C", "radicals_formed": "Clc1ccc2[c]c[nH]c2c1 + [c]1ccccc1 (phenyl radical)", "enthalpy_of_homolysis_ev": 5.447}

CS(=O)(=O)c1cc(F)ccn1

{"bond": "C-S", "radicals_formed": "[CH3] (methyl radical) + O=[S](=O)c1cc(F)ccn1", "enthalpy_of_homolysis_ev": 3.189}
{"bond": "C-S", "radicals_formed": "C[S](=O)=O + Fc1c[c]ncc1", "enthalpy_of_homolysis_ev": 3.297}
{"bond": "C-H", "radicals_formed": "[CH2]S(=O)(=O)c1cc(F)ccn1 + [H] (hydrogen atom)", "enthalpy_of_homolysis_ev": 4.546}
{"bond": "C-H", "radicals_formed": "CS(=O)(=O)c1cc(F)c[c]n1 + [H] (hydrogen atom)", "enthalpy_of_homolysis_ev": 4.733}
{"bond": "C-H", "radicals_formed": "CS(=O)(=O)c1cc(F)[c]cn1 + [H] (hydrogen atom)", "enthalpy_of_homolysis_ev": 5.055}
{"bond": "C-H", "radicals_formed": "CS(=O)(=O)c1[c]c(F)ccn1 + [H] (hydrogen atom)", "enthalpy_of_homolysis_ev": 5.138}
{"bond": "C-F", "radicals_formed": "CS(=O)(=O)c1c[c]ccn1 + [F] (fluorine atom)", "enthalpy_of_homolysis_ev": 5.457}

CC(Nc1ccco1)C(=O)O

{"bond": "C-N", "radicals_formed": "C[CH]C(=O)O + [NH]c1ccco1", "enthalpy_of_homolysis_ev": 2.366}
{"bond": "C-C", "radicals_formed": "[CH3] (methyl radical) + O=C(O)[CH]Nc1ccco1", "enthalpy_of_homolysis_ev": 3.023}
{"bond": "C-H", "radicals_formed": "C[C](Nc1ccco1)C(=O)O + [H] (hydrogen atom)", "enthalpy_of_homolysis_ev": 3.409}
{"bond": "N-H", "radicals_formed": "CC([N]c1ccco1)C(=O)O + [H] (hydrogen atom)", "enthalpy_of_homolysis_ev": 3.484}
{"bond": "C-C", "radicals_formed": "C[CH]Nc1ccco1 + O=[C]O", "enthalpy_of_homolysis_ev": 3.660}
{"bond": "C-H", "radicals_formed": "[CH2]C(Nc1ccco1)C(=O)O + [H] (hydrogen atom)", "enthalpy_of_homolysis_ev": 4.508}
{"bond": "C-N", "radicals_formed": "CC([NH])C(=O)O + [c]1ccco1", "enthalpy_of_homolysis_ev": 4.714}
{"bond": "C-O", "radicals_formed": "CC([C]=O)Nc1ccco1 + [OH] (hydroxyl radical)", "enthalpy_of_homolysis_ev": 4.727}
{"bond": "C-H", "radicals_formed": "CC(Nc1c[c]co1)C(=O)O + [H] (hydrogen atom)", "enthalpy_of_homolysis_ev": 5.187}
{"bond": "C-H", "radicals_formed": "CC(Nc1[c]cco1)C(=O)O + [H] (hydrogen atom)", "enthalpy_of_homolysis_ev": 5.230}
{"bond": "C-H", "radicals_formed": "CC(Nc1cc[c]o1)C(=O)O + [H] (hydrogen atom)", "enthalpy_of_homolysis_ev": 5.235}

C#CCC(=O)CC1CO1

{"bond": "C-C", "radicals_formed": "C#C[CH2] + O=[C]CC1CO1", "enthalpy_of_homolysis_ev": 3.124}
{"bond": "C-C", "radicals_formed": "C#CC[C]=O + [CH2]C1CO1", "enthalpy_of_homolysis_ev": 3.569}
{"bond": "C-H", "radicals_formed": "C#C[CH]C(=O)CC1CO1 + [H] (hydrogen atom)", "enthalpy_of_homolysis_ev": 3.721}
{"bond": "C-C", "radicals_formed": "C#CCC([CH2])=O + [CH]1CO1", "enthalpy_of_homolysis_ev": 3.879}
{"bond": "C-H", "radicals_formed": "C#CCC(=O)[CH]C1CO1 + [H] (hydrogen atom)", "enthalpy_of_homolysis_ev": 3.914}
{"bond": "C-H", "radicals_formed": "C#CCC(=O)C[C]1CO1 + [H] (hydrogen atom)", "enthalpy_of_homolysis_ev": 4.430}
{"bond": "C-H", "radicals_formed": "C#CCC(=O)CC1[CH]O1 + [H] (hydrogen atom)", "enthalpy_of_homolysis_ev": 4.519}
{"bond": "C-C", "radicals_formed": "[C]#C + [CH2]C(=O)CC1CO1", "enthalpy_of_homolysis_ev": 5.102}
{"bond": "C-H", "radicals_formed": "[C]#CCC(=O)CC1CO1 + [H] (hydrogen atom)", "enthalpy_of_homolysis_ev": 5.790}

CSc1cccc(CCCc2ccccc2)c1

{"bond": "C-S", "radicals_formed": "[CH3] (methyl radical) + [S]c1cccc(CCCc2ccccc2)c1", "enthalpy_of_homolysis_ev": 2.930}
{"bond": "C-C", "radicals_formed": "[CH2]Cc1cccc(SC)c1 + [CH2]c1ccccc1 (benzyl radical)", "enthalpy_of_homolysis_ev": 3.438}
{"bond": "C-C", "radicals_formed": "[CH2]c1cccc(SC)c1 + [CH2]Cc1ccccc1", "enthalpy_of_homolysis_ev": 3.441}
{"bond": "C-S", "radicals_formed": "C[S] + [c]1cccc(CCCc2ccccc2)c1", "enthalpy_of_homolysis_ev": 3.774}
{"bond": "C-H", "radicals_formed": "CSc1cccc([CH]CCc2ccccc2)c1 + [H] (hydrogen atom)", "enthalpy_of_homolysis_ev": 3.856}
{"bond": "C-H", "radicals_formed": "CSc1cccc(CC[CH]c2ccccc2)c1 + [H] (hydrogen atom)", "enthalpy_of_homolysis_ev": 3.863}
{"bond": "C-H", "radicals_formed": "[CH2]Sc1cccc(CCCc2ccccc2)c1 + [H] (hydrogen atom)", "enthalpy_of_homolysis_ev": 4.089}
{"bond": "C-H", "radicals_formed": "CSc1cccc(C[CH]Cc2ccccc2)c1 + [H] (hydrogen atom)", "enthalpy_of_homolysis_ev": 4.268}
{"bond": "C-C", "radicals_formed": "CSc1c[c]ccc1 + [CH2]CCc1ccccc1", "enthalpy_of_homolysis_ev": 4.525}
{"bond": "C-C", "radicals_formed": "[CH2]CCc1cccc(SC)c1 + [c]1ccccc1 (phenyl radical)", "enthalpy_of_homolysis_ev": 4.525}
{"bond": "C-H", "radicals_formed": "CSc1cccc(CCCc2[c]cccc2)c1 + [H] (hydrogen atom)", "enthalpy_of_homolysis_ev": 4.854}
{"bond": "C-H", "radicals_formed": "CSc1[c]c(CCCc2ccccc2)ccc1 + [H] (hydrogen atom)", "enthalpy_of_homolysis_ev": 4.864}
{"bond": "C-H", "radicals_formed": "CSc1c[c]cc(CCCc2ccccc2)c1 + [H] (hydrogen atom)", "enthalpy_of_homolysis_ev": 4.873}
{"bond": "C-H", "radicals_formed": "CSc1cccc(CCCc2c[c]ccc2)c1 + [H] (hydrogen atom)", "enthalpy_of_homolysis_ev": 4.873}
{"bond": "C-H", "radicals_formed": "CSc1[c]ccc(CCCc2ccccc2)c1 + [H] (hydrogen atom)", "enthalpy_of_homolysis_ev": 4.890}
{"bond": "C-H", "radicals_formed": "CSc1cccc(CCCc2cc[c]cc2)c1 + [H] (hydrogen atom)", "enthalpy_of_homolysis_ev": 4.895}
{"bond": "C-H", "radicals_formed": "CSc1cc[c]c(CCCc2ccccc2)c1 + [H] (hydrogen atom)", "enthalpy_of_homolysis_ev": 4.899}

CC(C)(C)CC(=O)CO

{"bond": "C-H", "radicals_formed": "CC(C)(C)CC(=O)[CH]O + [H] (hydrogen atom)", "enthalpy_of_homolysis_ev": 3.494}
{"bond": "C-C", "radicals_formed": "C[C](C)C (tert-butyl radical) + [CH2]C(=O)CO", "enthalpy_of_homolysis_ev": 3.504}
{"bond": "C-C", "radicals_formed": "CC(C)(C)C[C]=O + [CH2]O", "enthalpy_of_homolysis_ev": 3.545}
{"bond": "C-C", "radicals_formed": "[CH3] (methyl radical) + C[C](C)CC(=O)CO", "enthalpy_of_homolysis_ev": 3.748}
{"bond": "C-C", "radicals_formed": "[CH2]C(C)(C)C + O=[C]CO", "enthalpy_of_homolysis_ev": 3.764}
{"bond": "C-O", "radicals_formed": "[CH2]C(=O)CC(C)(C)C + [OH] (hydroxyl radical)", "enthalpy_of_homolysis_ev": 3.921}
{"bond": "C-H", "radicals_formed": "CC(C)(C)[CH]C(=O)CO + [H] (hydrogen atom)", "enthalpy_of_homolysis_ev": 4.009}
{"bond": "C-H", "radicals_formed": "[CH2]C(C)(C)CC(=O)CO + [H] (hydrogen atom)", "enthalpy_of_homolysis_ev": 4.438}
{"bond": "O-H", "radicals_formed": "CC(C)(C)CC(=O)C[O] + [H] (hydrogen atom)", "enthalpy_of_homolysis_ev": 4.676}

C#CN1CCC(C(C)=O)CC1

{"bond": "C-C", "radicals_formed": "C#CN1CC[CH]CC1 + C[C]=O (acetyl radical)", "enthalpy_of_homolysis_ev": 3.565}
{"bond": "C-C", "radicals_formed": "C#CN1CCC([C]=O)CC1 + [CH3] (methyl radical)", "enthalpy_of_homolysis_ev": 3.651}
{"bond": "C-H", "radicals_formed": "C#CN1CC[C](C(C)=O)CC1 + [H] (hydrogen atom)", "enthalpy_of_homolysis_ev": 3.871}
{"bond": "C-H", "radicals_formed": "C#CN1[CH]CC(C(C)=O)CC1 + [H] (hydrogen atom)", "enthalpy_of_homolysis_ev": 4.037}
{"bond": "C-H", "radicals_formed": "C#CN1CCC(C([CH2])=O)CC1 + [H] (hydrogen atom)", "enthalpy_of_homolysis_ev": 4.191}
{"bond": "C-H", "radicals_formed": "C#CN1C[CH]C(C(C)=O)CC1 + [H] (hydrogen atom)", "enthalpy_of_homolysis_ev": 4.376}
{"bond": "C-H", "radicals_formed": "[C]#CN1CCC(C(C)=O)CC1 + [H] (hydrogen atom)", "enthalpy_of_homolysis_ev": 4.920}
{"bond": "C-N", "radicals_formed": "[C]#C + CC(=O)C1CC[N]CC1", "enthalpy_of_homolysis_ev": 5.004}